**Enthalpies of isomers (computed, gas phase, 298.15 K, ±1.9 kJ/mol)**

C12H15Br:

isomer                        enthalpy above the lowest of these (kJ/mol)
Br[C@@H](CCC1CC1)c1ccccc1     115.2
Br[C@@H](Cc1ccccc1)CC1CC1     108.7
Br[C@@H](CC1CCC1)c1ccccc1     105.1
C=CCC[C@@H](Br)Cc1ccccc1      82.8
C=CCC[C@@H](Br)c1ccc(C)cc1    77.7
C=C(C)CC[C@@H](Br)c1ccccc1    73.6
C=C(C)[C@@H](Br)Cc1ccc(C)cc1  64.9
Br[C@@H]1CCCC[C@H]1c1ccccc1   0.0

C17H25NO:

isomer                                      enthalpy above the lowest of these (kJ/mol)
c1ccc(CN[C@@H]2CCCCC[C@H]3OCC[C@@H]23)cc1   2.7
c1ccc(CN[C@@H]2CCCCC[C@H]3OCC[C@H]23)cc1    1.4
c1ccc(CN[C@@H]2CCCCC[C@@H]3OCC[C@H]32)cc1   0.4
c1ccc(CN[C@@H]2CCCCC[C@@H]3OCC[C@@H]32)cc1  0.0

C15H14ClN3O3S:

isomer                                         enthalpy above the lowest of these (kJ/mol)
C#CSc1c(CC)c(C(C)=O)c(C#CNC(C)=O)n1/C(Cl)=N\O  7.4
C#CSc1c(CC)c(C(C)=O)c(C#CNC(C)=O)n1/C(Cl)=N/O  0.0

C7H6N2O4:

isomer                               enthalpy above the lowest of these (kJ/mol)
O=NOCc1ccc([N+](=O)[O-])cc1          4.1
O=[N+]([O-])Cc1ccc([N+](=O)[O-])cc1  0.0